**Reaction enthalpies from bond strengths (calculated, isolated molecules, 298.15 K, bond dissociation enthalpies in kcal/mol, ±0.6 kcal/mol)**

Cc1ccc(C(N)(C#N)CC(F)F)cc1 + chlorine (ClCl) → N#CC(N)(Cl)CC(F)F + Cc1ccc(Cl)cc1: ΔH -18.2 kcal/mol
  broken: C-C in Cc1ccc(C(N)(C#N)CC(F)F)cc1 85.9, Cl-Cl in chlorine (ClCl) 57.8
  formed: C-Cl in N#CC(N)(Cl)CC(F)F 64.7, C-Cl in Cc1ccc(Cl)cc1 97.2